**Proton affinities (computed, gas phase, 298.15 K, from a machine-learned potential, ±0.5 kcal/mol)**

**c1nc2nnncc2s1**

| ion formed | atom | proton affinity (kcal/mol) |
| --- | --- | --- |
| c1nc2n[nH+]ncc2s1 | N | 213.9 |
| c1nc2nn[nH+]cc2s1 | N | 209.5 |
| c1nc2[nH+]nncc2s1 | N | 209.2 |
| c1[nH+]c2nnncc2s1 | N | 200.7 |

**N#CCNC(C(N)=O)C(=O)O**

| ion formed | atom | proton affinity (kcal/mol) |
| --- | --- | --- |
| N#CC[NH2+]C(C(N)=O)C(=O)O | N | 209.9 |
| N#CCNC(C(=O)O)C(N)=[OH+] | O | 207.4 |
| [NH+]#CCNC(C(N)=O)C(=O)O | N | 190.9 |

**O=S(=O)(NCCl)c1cccc(C2CC2)c1**

| ion formed | atom | proton affinity (kcal/mol) |
| --- | --- | --- |
| O=S(=[OH+])(NCCl)c1cccc(C2CC2)c1 | O | 194.1 |

**O=C(O)c1cccc(C2CC2)n1**

| ion formed | atom | proton affinity (kcal/mol) |
| --- | --- | --- |
| O=C(O)c1cccc(C2CC2)[nH+]1 | N | 223.8 |
| OC(=[OH+])c1cccc(C2CC2)n1 | O | 205.0 |

**CC1C(=O)OCC1CF**

| ion formed | atom | proton affinity (kcal/mol) |
| --- | --- | --- |
| CC1C(=[OH+])OCC1CF | O | 202.5 |

**COOC(=O)CCO**

| ion formed | atom | proton affinity (kcal/mol) |
| --- | --- | --- |
| COOC(=[OH+])CCO | O | 204.4 |
| CO[OH+]C(=O)CCO | O | 186.5 |

**OCC(CC1CCC1)C1CCC1**

| ion formed | atom | proton affinity (kcal/mol) |
| --- | --- | --- |
| [OH2+]CC(CC1CCC1)C1CCC1 | O | 196.9 |